**Geometry and vibrations (computed, gas phase, Å, at the energy minimum)**

**C=CC[SiH2]OCC=O, C5H10O2Si**

Vibrational wavenumbers, cm⁻¹: 42, 56, 67, 96, 154, 175, 225, 251, 318, 416, 531, 594, 692, 724, 760, 776, 810, 856, 892, 915, 921, 948, 980, 1020, 1050, 1108, 1181, 1221, 1229, 1292, 1326, 1394, 1402, 1443, 1467, 1476, 1680, 1794, 2233, 2249, 2938, 2984, 3049, 3056, 3118, 3142, 3152, 3237
Zero-point energy: 87.8 kcal/mol
Entropy at 298.15 K (vibrations below 60 cm^-1 counted as 60): 422.0 J/(mol K)
Rotational constants (GHz): 3.896, 0.863, 0.751

18
C5H10O2Si
C 1.113 0.953 -3.152
C 1.329 0.356 -1.978
C 0.306 -0.426 -1.217
Si -0.451 0.678 0.082
O -1.563 -0.098 1.026
C -1.417 -0.425 2.369
C -0.195 -1.250 2.670
O 0.663 -1.493 1.859
H 1.884 1.535 -3.635
H 0.161 0.866 -3.659
H 2.297 0.473 -1.504
H 0.747 -1.294 -0.728
H -0.490 -0.769 -1.880
H -1.188 1.750 -0.614
H 0.584 1.285 0.947
H -1.363 0.466 3.010
H -2.293 -0.992 2.695
H -0.123 -1.614 3.710

**C=CC[SiH2]OCCO, C5H12O2Si**

Vibrational wavenumbers, cm⁻¹: 38, 59, 87, 90, 151, 190, 221, 284, 326, 402, 484, 500, 572, 606, 715, 734, 777, 801, 902, 920, 930, 952, 961, 981, 1022, 1060, 1091, 1132, 1171, 1195, 1226, 1238, 1296, 1329, 1396, 1409, 1433, 1435, 1466, 1501, 1508, 1681, 2229, 2238, 3021, 3024, 3028, 3078, 3084, 3101, 3141, 3149, 3237, 3770
Zero-point energy: 103.5 kcal/mol
Entropy at 298.15 K (vibrations below 60 cm^-1 counted as 60): 424.2 J/(mol K)
Rotational constants (GHz): 2.001, 1.327, 0.874

20
C5H12O2Si
C 1.131 1.120 1.956
C 1.572 1.194 0.699
C 2.172 0.057 -0.064
Si 1.002 -0.606 -1.361
O -0.318 -1.177 -0.586
C -1.671 -0.973 -0.964
C -2.421 -0.399 0.213
O -1.942 0.881 0.567
H 0.686 1.975 2.444
H 1.216 0.205 2.527
H 1.466 2.132 0.163
H 2.433 -0.762 0.609
H 3.090 0.371 -0.569
H 1.672 -1.682 -2.120
H 0.594 0.465 -2.298
H -2.105 -1.930 -1.260
H -1.731 -0.279 -1.807
H -3.472 -0.282 -0.049
H -2.351 -1.094 1.055
H -1.025 0.784 0.845

**C=CC[SiH2]OCS(C)(=O)=O, C5H12O3SSi**

Vibrational wavenumbers, cm⁻¹: 38, 57, 81, 95, 117, 167, 197, 207, 229, 278, 303, 328, 386, 408, 452, 518, 569, 608, 697, 706, 758, 780, 793, 826, 923, 935, 950, 956, 961, 976, 1007, 1023, 1068, 1164, 1193, 1203, 1235, 1275, 1330, 1339, 1357, 1378, 1430, 1458, 1464, 1465, 1478, 1682, 2237, 2264, 3020, 3027, 3060, 3110, 3110, 3138, 3147, 3167, 3177, 3237
Zero-point energy: 106.6 kcal/mol
Entropy at 298.15 K (vibrations below 60 cm^-1 counted as 60): 466.5 J/(mol K)
Rotational constants (GHz): 1.487, 0.722, 0.583

22
C5H12O3SSi
C -2.355 0.357 0.970
C -2.377 -0.008 -0.313
C -1.612 -1.165 -0.873
Si -0.222 -0.630 -1.990
O 0.820 0.442 -1.274
C 2.021 0.112 -0.661
S 1.808 -0.177 1.096
C 1.127 1.342 1.674
O 3.118 -0.357 1.651
O 0.810 -1.199 1.250
H -2.919 1.210 1.318
H -1.777 -0.202 1.695
H -2.968 0.573 -1.014
H -2.269 -1.797 -1.481
H -1.200 -1.777 -0.072
H 0.574 -1.796 -2.429
H -0.767 0.099 -3.148
H 2.468 -0.816 -1.032
H 2.736 0.927 -0.765
H 1.871 2.127 1.569
H 0.888 1.180 2.723
H 0.226 1.556 1.105